**Computed geometry and vibrations (isolated molecules, Å, at the energy minimum)**

C=C/C=C\S[C@H](C=C)c1ccc(N)cc1, C13H15NS

30
C=C/C=C\S[C@H](C=C)c1ccc(N)cc1
H 0.0875 0.7208 6.3282
C -2.3255 1.2356 -2.9988
H 2.3313 -1.2684 4.0598
H 0.0994 -1.6443 -0.0443
C -1.2170 1.9385 -2.5211
C 2.4973 -1.9432 -1.0023
H -0.0967 0.6660 3.8997
H -1.0634 2.9650 -2.8281
C -0.5018 0.0172 -1.2327
H -2.8927 2.6271 -4.3627
H 2.2952 0.1312 -1.2654
C 1.8427 -0.7863 -0.9072
C -1.6124 -0.6760 -1.7058
H -3.3726 -0.6381 -2.9299
C -0.3195 1.3352 -1.6531
H 0.5276 1.9033 -1.2907
H 3.4804 -1.9981 -1.4465
C -2.5138 -0.0811 -2.5780
C 1.5912 -0.6559 3.5580
C 0.4789 -0.6569 -0.3082
N -3.2611 1.8603 -3.8252
H 2.0574 -2.8657 -0.6456
H 1.5612 -0.3931 6.2539
C 1.5866 -0.6588 2.2129
H -1.7767 -1.6982 -1.3905
H 2.2987 -1.2609 1.6621
C 0.7828 0.1486 5.7328
C 0.6900 0.1101 4.3970
S 0.5348 0.3367 1.2352
H -3.7898 1.2293 -4.4035

Vibrational wavenumbers, cm⁻¹: 21, 37, 46, 62, 85, 110, 128, 163, 192, 194, 259, 280, 323, 346, 368, 387, 391, 414, 422, 525, 540, 620, 627, 643, 648, 660, 734, 762, 786, 801, 814, 828, 849, 868, 918, 934, 944, 948, 955, 967, 972, 1012, 1025, 1033, 1090, 1139, 1141, 1149, 1195, 1200, 1243, 1247, 1286, 1308, 1319, 1320, 1349, 1362, 1364, 1454, 1456, 1474, 1558, 1604, 1633, 1657, 1675, 1676, 1681, 3069, 3142, 3146, 3153, 3162, 3164, 3168, 3170, 3174, 3184, 3186, 3237, 3243, 3568, 3671
Zero-point energy: 6.674 eV
Entropy at 298.15 K (vibrations below 60 cm^-1 counted as 60): 530.8 J/(mol K)
Rotational constants (GHz): 1.010, 0.239, 0.210

NNc1cccc2c(CO)nncc12, C9H10N4O

24
NNc1cccc2c(CO)nncc12
N 1.8626 2.0060 0.9166
C -0.1848 0.6633 -0.4001
N -2.6925 -0.1181 -3.0197
H 1.6082 -0.0887 3.2461
H -0.2225 2.5408 -1.5172
C -0.9373 -1.8775 0.4406
C 0.4697 0.0426 0.6763
C 0.0928 -1.2511 1.0958
H -2.4080 -1.8046 -1.1259
H -1.2466 -2.8662 0.7491
H 2.9105 1.0465 2.8571
C -1.2333 -0.0181 -1.0890
C 2.2849 0.2471 2.4617
H 3.7230 -0.6062 1.4768
H -3.5966 -0.2447 -2.5858
C 1.5062 0.8029 1.3001
H -2.2932 -1.0364 -3.1881
N 1.2170 2.6135 -0.1176
H -1.3056 1.2623 -2.6617
C 0.2512 1.9731 -0.7264
H 0.6214 -1.7389 1.8995
C -1.6013 -1.2730 -0.6439
N -1.8764 0.6187 -2.1429
O 3.0509 -0.8935 2.0985

Vibrational wavenumbers, cm⁻¹: 58, 77, 113, 147, 174, 205, 229, 279, 319, 333, 359, 387, 458, 463, 499, 515, 537, 577, 602, 644, 713, 742, 770, 811, 837, 892, 893, 913, 929, 956, 983, 992, 1017, 1078, 1102, 1165, 1185, 1202, 1235, 1271, 1315, 1327, 1332, 1368, 1387, 1400, 1421, 1450, 1465, 1500, 1510, 1545, 1596, 1637, 1663, 1693, 3062, 3116, 3174, 3191, 3210, 3227, 3450, 3563, 3624, 3836
Zero-point energy: 5.190 eV
Entropy at 298.15 K (vibrations below 60 cm^-1 counted as 60): 449.8 J/(mol K)
Rotational constants (GHz): 1.315, 0.503, 0.377